Conformers, calculated (isolated molecules, atoms numbered as in the SMILES, hydrogens last, ±0.1 kcal/mol)

**OB(O)[C@@]12NCC[C@@H]1CC[C@H]2O[C@@H]1C[C@@H]2CCS[C@@H]2CS1**

conformer,shape,energy above the lowest (kcal/mol)
1,H22-O1-B2-O3 -180°; O1-B2-O3-H23 176°; O1-B2-C4-N5 -6°; C10-C11-O12-C13 -130°; C11-O12-C13-C14 -171°; hydrogen bond O1-H···N5 2.07 Å; hydrogen bond O3-H···O12 2.07 Å,0.00
2,H22-O1-B2-O3 -1°; O1-B2-O3-H23 5°; O1-B2-C4-N5 23°; C10-C11-O12-C13 -159°; C11-O12-C13-C14 -164°; O12 on C13 axial; C16 on C15 axial; S18 on C19 equatorial,3.12
3,H22-O1-B2-O3 0°; O1-B2-O3-H23 7°; O1-B2-C4-N5 16°; C10-C11-O12-C13 -160°; C11-O12-C13-C14 -162°; O12 on C13 equatorial; C16 on C15 equatorial; S18 on C19 axial,4.91

**OB(O)[C@@]12NCN[C@@]1(/N=N/c1nnsn1)CCS2**

conformer,shape,energy above the lowest (kcal/mol)
1,H19-O1-B2-O3 1°; O1-B2-O3-H20 179°; O1-B2-C4-N5 -161°; N7-C8-N9-N10 110°; N9-N10-C11-N12 37°; hydrogen bond O3-H···N5 2.12 Å,0.00
2,H19-O1-B2-O3 177°; O1-B2-O3-H20 3°; O1-B2-C4-N5 24°; N7-C8-N9-N10 112°; N9-N10-C11-N12 -156°; hydrogen bond O1-H···N5 2.12 Å,1.51
3,H19-O1-B2-O3 -2°; O1-B2-O3-H20 179°; O1-B2-C4-N5 -57°; N7-C8-N9-N10 107°; N9-N10-C11-N12 160°,4.79
4,H19-O1-B2-O3 179°; O1-B2-O3-H20 -2°; O1-B2-C4-N5 123°; N7-C8-N9-N10 -12°; N9-N10-C11-N12 152°,5.89
5,H19-O1-B2-O3 170°; O1-B2-O3-H20 0°; O1-B2-C4-N5 140°; N7-C8-N9-N10 105°; N9-N10-C11-N12 -38°,8.66

**OB(O)[C@@]12NCN[C@]1(/N=N/c1nnsn1)CCS2**

conformer,shape,energy above the lowest (kcal/mol)
1,H19-O1-B2-O3 180°; O1-B2-O3-H20 -4°; O1-B2-C4-N5 -14°; N7-C8-N9-N10 -1°; N9-N10-C11-N12 -169°; hydrogen bond O1-H···N5 2.18 Å; hydrogen bond N7-H···N10 2.05 Å,0.00
2,H19-O1-B2-O3 179°; O1-B2-O3-H20 -5°; O1-B2-C4-N5 -13°; N7-C8-N9-N10 0°; N9-N10-C11-N12 -22°; hydrogen bond O1-H···N5 2.18 Å; hydrogen bond N7-H···N10 2.05 Å,0.35
3,H19-O1-B2-O3 2°; O1-B2-O3-H20 170°; O1-B2-C4-N5 -20°; N7-C8-N9-N10 -115°; N9-N10-C11-N12 -147°,3.24
4,H19-O1-B2-O3 -5°; O1-B2-O3-H20 4°; O1-B2-C4-N5 163°; N7-C8-N9-N10 8°; N9-N10-C11-N12 155°; hydrogen bond N7-H···N10 2.09 Å,4.54
5,H19-O1-B2-O3 6°; O1-B2-O3-H20 -9°; O1-B2-C4-N5 -25°; N7-C8-N9-N10 10°; N9-N10-C11-N12 -43°; hydrogen bond N5-H···O1 2.26 Å; hydrogen bond N7-H···N10 2.08 Å,4.56

**OB(O)[C@@H]1[C@@H]2C[C@@](O)(Oc3ccco3)CC[C@@H]2C[C@@H]1O**

conformer,shape,energy above the lowest (kcal/mol)
1,H21-O1-B2-O3 -178°; O1-B2-O3-H22 0°; O1-B2-C4-C5 -33°; C6-C7-O8-H27 57°; C6-C7-O9-C10 -46°; C4 on C5 equatorial; O8 on C7 equatorial; O9 on C7 axial; C18 on C17 axial; hydrogen bond O20-H···O3 2.13 Å,0.00
2,H21-O1-B2-O3 0°; O1-B2-O3-H22 -1°; O1-B2-C4-C5 144°; C6-C7-O8-H27 -179°; C6-C7-O9-C10 -68°; C4 on C5 equatorial; O8 on C7 equatorial; O9 on C7 axial; C18 on C17 axial; hydrogen bond O20-H···O1 2.10 Å,4.34
3,H21-O1-B2-O3 177°; O1-B2-O3-H22 180°; O1-B2-C4-C5 101°; C6-C7-O8-H27 49°; C6-C7-O9-C10 175°; hydrogen bond O1-H···O20 1.90 Å,5.26
4,H21-O1-B2-O3 -3°; O1-B2-O3-H22 2°; O1-B2-C4-C5 50°; C6-C7-O8-H27 -172°; C6-C7-O9-C10 -177°; C4 on C5 equatorial; O8 on C7 equatorial; O9 on C7 axial; C18 on C17 axial,7.98
5,H21-O1-B2-O3 0°; O1-B2-O3-H22 -1°; O1-B2-C4-C5 91°; C6-C7-O8-H27 180°; C6-C7-O9-C10 -70°; hydrogen bond O20-H···O1 2.26 Å,10.86

**OB(O)[C@@H]1[C@@H]2C[C@@](O)(Oc3ccco3)CC[C@@H]2C[C@H]1O**

conformer,shape,energy above the lowest (kcal/mol)
1,H21-O1-B2-O3 -178°; O1-B2-O3-H22 0°; O1-B2-C4-C5 -28°; C6-C7-O8-H27 -170°; C6-C7-O9-C10 -58°; C4 on C5 equatorial; O8 on C7 equatorial; O9 on C7 axial; C18 on C17 axial,0.00
2,H21-O1-B2-O3 -1°; O1-B2-O3-H22 179°; O1-B2-C4-C5 109°; C6-C7-O8-H27 49°; C6-C7-O9-C10 172°; C4 on C5 equatorial; O8 on C7 equatorial; O9 on C7 axial; C18 on C17 axial,2.04
3,H21-O1-B2-O3 -2°; O1-B2-O3-H22 -1°; O1-B2-C4-C5 88°; C6-C7-O8-H27 49°; C6-C7-O9-C10 172°; C4 on C5 equatorial; O8 on C7 equatorial; O9 on C7 axial; C18 on C17 axial,5.76
4,H21-O1-B2-O3 3°; O1-B2-O3-H22 4°; O1-B2-C4-C5 147°; C6-C7-O8-H27 56°; C6-C7-O9-C10 -47°; C4 on C5 axial; O8 on C7 axial; O9 on C7 equatorial; C18 on C17 equatorial; hydrogen bond O8-H···O3 2.24 Å,5.81
5,H21-O1-B2-O3 2°; O1-B2-O3-H22 5°; O1-B2-C4-C5 154°; C6-C7-O8-H27 45°; C6-C7-O9-C10 89°; C4 on C5 axial; O8 on C7 axial; O9 on C7 equatorial; C18 on C17 equatorial; hydrogen bond O8-H···O3 2.06 Å,7.84

**OB(O)[C@@H]1[C@@H]2C[C@@](O)(Oc3ccco3)CC[C@H]2C[C@H]1O**

conformer,shape,energy above the lowest (kcal/mol)
1,H21-O1-B2-O3 -179°; O1-B2-O3-H22 0°; O1-B2-C4-C5 3°; C6-C7-O8-H27 -174°; C6-C7-O9-C10 -45°; hydrogen bond O1-H···O8 1.94 Å,0.00
2,H21-O1-B2-O3 1°; O1-B2-O3-H22 179°; O1-B2-C4-C5 88°; C6-C7-O8-H27 177°; C6-C7-O9-C10 169°,0.17
3,H21-O1-B2-O3 -1°; O1-B2-O3-H22 175°; O1-B2-C4-C5 19°; C6-C7-O8-H27 53°; C6-C7-O9-C10 -45°,0.76
4,H21-O1-B2-O3 -2°; O1-B2-O3-H22 1°; O1-B2-C4-C5 -86°; C6-C7-O8-H27 180°; C6-C7-O9-C10 -40°,4.02
5,H21-O1-B2-O3 1°; O1-B2-O3-H22 -2°; O1-B2-C4-C5 89°; C6-C7-O8-H27 -177°; C6-C7-O9-C10 40°,4.86